Distorted molecules, calculated positions (Å) and forces (eV/Å, ±0.009). Atoms in the order of the SMILES, hydrogens last

## O/N=C(/Cc1cccs1)c1ccco1

Energy above the relaxed shape: 0.29 eV

Positions:
O1 -3.19 0.67 -0.98
N2 -2.08 0.09 -1.59
C3 -0.96 0.43 -1.08
C4 0.26 -0.21 -1.71
C5 0.86 -1.29 -0.84
C6 2.09 -1.33 -0.22
C7 2.33 -2.53 0.51
C8 1.22 -3.33 0.53
S9 -0.10 -2.70 -0.36
C10 -0.81 1.28 0.05
C11 -1.66 1.88 0.93
C12 -0.84 2.62 1.86
C13 0.45 2.42 1.43
O14 0.50 1.61 0.37
H15 -3.90 0.36 -1.58
H16 1.05 0.51 -1.87
H17 -0.02 -0.65 -2.62
H18 2.83 -0.58 -0.36
H19 3.22 -2.78 1.05
H20 1.09 -4.29 1.04
H21 -2.70 1.88 0.94
H22 -1.07 3.24 2.64
H23 1.39 2.74 1.80

Forces:
O1 -0.56 -0.31 -0.55
N2 -0.41 -0.36 -0.78
C3 0.38 -0.14 -0.01
C4 0.25 -0.20 1.75
C5 -0.38 -0.43 0.86
C6 -0.46 -0.63 -0.57
C7 -0.95 -0.17 0.16
C8 0.20 -0.59 0.38
S9 0.71 0.92 -0.48
C10 0.57 0.23 0.23
C11 1.15 0.84 0.92
C12 1.71 -1.20 -2.17
C13 -1.57 -0.27 0.30
O14 -0.36 -0.28 -0.46
H15 0.65 0.30 0.67
H16 0.13 0.42 -0.16
H17 -0.49 -0.39 -1.43
H18 0.31 0.51 -0.09
H19 0.20 0.09 -0.02
H20 0.17 0.52 -0.24
H21 -1.25 -0.29 -0.17
H22 -0.86 1.02 1.47
H23 0.85 0.40 0.40

## CN(Cc1ccc(F)cc1)C(=O)COC(F)(F)F

Energy above the relaxed shape: 1.12 eV

Positions:
C1 0.90 0.70 -1.13
N2 0.33 -0.54 -0.63
C3 -1.16 -0.53 -0.84
C4 -1.96 0.31 0.14
C5 -1.94 -0.03 1.41
C6 -2.63 0.79 2.33
C7 -3.25 1.93 1.90
F8 -3.92 2.66 2.81
C9 -3.28 2.27 0.59
C10 -2.62 1.43 -0.26
C11 0.88 -1.52 0.02
O12 0.18 -2.42 0.58
C13 2.37 -1.56 0.13
O14 2.92 -1.43 -1.19
C15 4.25 -1.18 -1.26
F16 4.52 -0.03 -0.63
F17 4.56 -1.15 -2.53
F18 4.88 -2.14 -0.64
H19 0.29 1.58 -0.89
H20 0.96 0.69 -2.20
H21 1.91 0.76 -0.60
H22 -1.39 -0.15 -1.86
H23 -1.48 -1.61 -0.75
H24 -1.39 -0.95 1.72
H25 -2.71 0.46 3.44
H26 -3.79 3.16 0.32
H27 -2.66 1.74 -1.36
H28 2.58 -2.49 0.59
H29 2.67 -0.72 0.74

Forces:
C1 2.13 -0.33 1.49
N2 -3.46 2.76 -1.73
C3 -0.37 -1.64 -0.24
C4 1.77 -0.74 -2.89
C5 -0.04 -0.90 3.98
C6 0.50 -1.96 2.58
C7 -0.34 -0.64 1.59
F8 0.03 0.24 -0.11
C9 -0.20 0.51 0.35
C10 -0.62 1.82 -3.90
C11 -1.36 -2.96 1.97
O12 1.66 1.51 -1.00
C13 -0.53 0.66 -0.56
O14 -0.28 0.08 -0.37
C15 -2.21 -0.20 0.20
F16 0.66 0.12 -0.45
F17 0.46 0.40 0.30
F18 1.48 -0.60 0.39
H19 0.02 -0.38 0.46
H20 0.48 -0.17 -0.37
H21 -1.29 0.60 -1.33
H22 0.54 -0.41 0.49
H23 0.31 1.31 -0.25
H24 -0.63 0.86 -0.08
H25 0.20 0.89 -2.20
H26 -0.29 0.50 -0.59
H27 0.30 -0.72 1.60
H28 0.63 -0.88 0.31
H29 0.43 0.26 0.38

## Clc1ccc(C/N=C/c2ccncc2)cc1

Energy above the relaxed shape: 2.03 eV

Positions:
Cl1 2.80 -3.74 3.77
C2 1.61 -2.95 2.82
C3 1.34 -1.61 3.05
C4 0.42 -1.00 2.19
C5 -0.30 -1.69 1.39
C6 -1.40 -1.04 0.57
N7 -1.00 0.27 0.04
C8 -1.00 0.45 -1.15
C9 -0.52 1.73 -1.73
C10 -0.60 2.05 -3.13
C11 -0.14 3.18 -3.61
N12 0.37 4.20 -2.84
C13 0.41 3.93 -1.54
C14 -0.01 2.87 -0.98
C15 -0.04 -3.14 1.14
C16 0.97 -3.70 1.94
H17 1.93 -1.09 3.84
H18 0.13 0.08 2.39
H19 -1.73 -1.73 -0.34
H20 -2.27 -0.84 1.10
H21 -1.31 -0.27 -1.90
H22 -0.89 1.23 -3.79
H23 -0.05 3.33 -4.71
H24 0.70 4.84 -0.94
H25 0.00 2.76 0.10
H26 -0.59 -3.70 0.39
H27 1.21 -4.74 1.74

Forces:
Cl1 0.51 -0.14 0.45
C2 1.73 1.73 2.78
C3 1.06 0.13 0.18
C4 2.11 4.64 5.15
C5 -3.61 -5.37 -5.62
C6 0.47 -0.85 -3.08
N7 0.31 -1.33 4.75
C8 0.55 1.84 -4.38
C9 0.30 2.98 -0.96
C10 -0.89 -4.87 2.50
C11 2.18 4.22 -1.43
N12 -0.44 -1.28 -1.89
C13 1.55 7.00 -1.75
C14 -2.71 -7.70 3.20
C15 0.17 2.70 1.24
C16 -2.71 -2.41 -3.98
H17 -0.64 -0.26 -0.78
H18 0.70 -1.45 -0.44
H19 0.74 1.07 1.74
H20 -1.28 -0.01 1.24
H21 -0.16 -0.49 -0.22
H22 -0.19 0.32 -0.07
H23 -0.31 0.10 0.90
H24 0.02 -1.26 -0.41
H25 0.13 0.04 0.00
H26 0.26 0.29 0.42
H27 0.14 0.37 0.46